## Car of single atoms of C, C26, calculated

Start (Å):
C (-4.80, 0.06, -0.02); C (-3.50, -0.00, 0.03); C (-1.98, 0.09, 0.02); C (-0.53, -0.05, 0.06); C (0.87, 0.02, -0.10); C (2.20, 0.07, 0.09); C (3.68, -0.00, -0.06); C (4.74, 0.32, 0.02); C (4.82, 1.82, -0.05); C (3.66, 1.88, 0.07); C (2.29, 2.20, -0.03); C (1.75, 3.29, -0.06); C (0.55, 3.82, -0.04); C (-0.95, 3.91, 0.02); C (-2.15, 3.58, -0.00); C (-2.61, 2.19, -0.10); C (-3.93, 2.01, -0.02); C (-4.83, 1.40, -0.03); C (-1.62, -1.50, 0.08); C (-4.21, -1.51, -0.10); C (-3.59, -2.56, -0.05); C (-2.24, -2.53, -0.09); C (4.28, -1.61, -0.13); C (1.62, -1.46, -0.04); C (2.15, -2.49, -0.04); C (3.62, -2.62, 0.14)

Relaxed: C26
Energy released: 28.0 eV, ±2%


## Stick-man of single atoms of N, N18

Start (Å):
N (0.62, 1.13, 0.01); N (-0.58, 1.13, -0.11); N (-1.29, -0.04, 0.13); N (-0.75, -1.13, 0.04); N (0.53, -1.03, 0.02); N (0.06, -2.67, -0.04); N (0.07, -3.99, -0.01); N (-0.11, -5.22, -0.00); N (-3.07, -2.06, -0.02); N (-1.81, -2.30, -0.04); N (2.04, -1.88, -0.05); N (3.02, -1.03, 0.03); N (-2.20, -8.76, -0.03); N (-1.49, -7.76, -0.09); N (-0.96, -6.71, 0.03); N (0.87, -6.75, -0.07); N (1.56, -7.81, 0.12); N (2.17, -8.71, -0.02)

Relaxed: 2 N6 and 3 N2
Energy released: 24.9 eV, ±2%

Heated to 2200 K, 1.5 ps at each temperature: 9 N2


## Tree of single atoms of C and H, C6H6

Start (Å):
H -0.01 -0.02 -0.00
C -0.02 0.86 0.01
H -0.05 1.99 0.03
C -0.04 2.87 0.06
H -0.06 4.03 -0.02
C -0.04 5.00 0.02
H -2.08 2.07 -0.03
C -1.06 1.77 0.04
H 1.04 1.77 -0.07
C 2.21 2.15 -0.09
H -1.41 3.84 -0.13
C 1.41 3.94 -0.05

Relaxed: C6H6
Energy released: 3237 kJ/mol, ±2%


## Tree of single atoms of H and N, H3N9

Start (Å):
N 0.08 0.00 -0.10
N -0.10 0.99 -0.09
N -0.06 1.96 0.03
N 0.06 2.99 0.09
N -0.12 4.01 -0.02
N 0.05 5.16 -0.05
H -2.21 2.12 -0.02
H -1.11 1.86 -0.04
N 1.01 1.88 0.17
N 2.16 2.20 -0.06
H -1.52 4.03 -0.01
N 1.41 4.01 0.00

Relaxed: HN4, N3, H2 (hydrogen) and N2
Energy released: 1152 kcal/mol, ±2%

Relaxed positions (Å):
N (0.46, -0.83, 0.23); N (-0.06, 0.18, -0.07); N (-0.58, 1.20, -0.38); N (0.60, 3.98, 0.79); N (-0.63, 4.32, 0.18); N (0.17, 4.98, -0.79); H (-3.60, 3.08, -0.32); H (-3.33, 2.39, -0.42); N (2.79, 1.52, 0.32); N (3.76, 2.00, 0.53); H (-1.17, 3.53, -0.17); N (1.23, 4.87, 0.01)

Heated to 2200 K, 1.5 ps at each temperature: N3, 3 N2 (nitrogen), H2 and H